Heats of reaction (calculated, gas phase, 298.15 K, machine-learned potential, ±0.7 kcal/mol)

| reaction | heat of reaction (kcal/mol) | ΔG (kcal/mol) |
| --- | --- | --- |
| CC(=O)CSC[Si](C)(C)C + hydrogen, [H][H] ⇌ CC(O)CSC[Si](C)(C)C | -14.2 | -4.6 |
| CC(=O)CSC[Si](C)(C)C + hydrogen peroxide, OO ⇌ CC(=O)CS(=O)C[Si](C)(C)C + water, O | -53.3 | -51.1 |
| CC(=O)CSC[Si](C)(C)C + hydroxylamine, NO ⇌ CC(CSC[Si](C)(C)C)=NO + water, O | -11.4 | -9.9 |
| CC(=O)CSC[Si](C)(C)C + chlorine, ClCl ⇌ C[Si](C)(C)CSCC(=O)CCl + hydrogen chloride, Cl | -25.1 | -24.1 |
| CC(=O)CSC[Si](C)(C)C + chlorine, ClCl ⇌ CC(=O)C(Cl)SC[Si](C)(C)C + hydrogen chloride, Cl | -26.6 | -25.9 |
| CC(=O)CSC[Si](C)(C)C + methylamine, CN ⇌ CN=C(C)CSC[Si](C)(C)C + water, O | -0.8 | 0.1 |
| CC(=O)CSC[Si](C)(C)C + methane, C ⇌ acetaldehyde, CC=O + CCSC[Si](C)(C)C | 10.1 | 7.7 |
| CC(=O)CSC[Si](C)(C)C + water, O ⇌ CC(O)(O)CSC[Si](C)(C)C | -6.1 | 6.7 |